Conformers, computed (isolated molecules, atoms numbered as in the SMILES, hydrogens last, ±0.4 kJ/mol):

COC(=O)CC(=O)/C=C(/O)C(N)=O

| conformer | shape | energy above the lowest (kJ/mol) |
| --- | --- | --- |
| 1 | C1-O2-C3-O4 -4°; O2-C3-C5-C6 -85°; C3-C5-C6-O7 0°; C5-C6-C8-C9 179°; C8-C9-O10-H20 180°; hydrogen bond O10-H···O13 1.80 Å; hydrogen bond N12-H···O7 1.71 Å | 0.0 |
| 2 | C1-O2-C3-O4 -1°; O2-C3-C5-C6 -69°; C3-C5-C6-O7 128°; C5-C6-C8-C9 178°; C8-C9-O10-H20 179°; hydrogen bond O10-H···O13 1.80 Å; hydrogen bond N12-H···O7 1.70 Å | 0.5 |
| 3 | C1-O2-C3-O4 1°; O2-C3-C5-C6 -172°; C3-C5-C6-O7 111°; C5-C6-C8-C9 -179°; C8-C9-O10-H20 180°; hydrogen bond O10-H···O13 1.80 Å; hydrogen bond N12-H···O7 1.70 Å | 2.0 |
| 4 | C1-O2-C3-O4 1°; O2-C3-C5-C6 47°; C3-C5-C6-O7 70°; C5-C6-C8-C9 -180°; C8-C9-O10-H20 -180°; hydrogen bond O10-H···O13 1.80 Å; hydrogen bond N12-H···O7 1.69 Å | 4.2 |

COC(=O)CC(=O)/C=C(\O)C(N)=O

| conformer | shape | energy above the lowest (kJ/mol) |
| --- | --- | --- |
| 1 | C1-O2-C3-O4 3°; O2-C3-C5-C6 85°; C3-C5-C6-O7 0°; C5-C6-C8-C9 -179°; C8-C9-O10-H20 0°; hydrogen bond O10-H···O7 1.67 Å | 0.0 |
| 2 | C1-O2-C3-O4 -1°; O2-C3-C5-C6 -66°; C3-C5-C6-O7 131°; C5-C6-C8-C9 -180°; C8-C9-O10-H20 0°; hydrogen bond O10-H···O7 1.66 Å | 1.1 |
| 3 | C1-O2-C3-O4 0°; O2-C3-C5-C6 176°; C3-C5-C6-O7 111°; C5-C6-C8-C9 -180°; C8-C9-O10-H20 0°; hydrogen bond O10-H···O7 1.67 Å | 1.6 |
| 4 | C1-O2-C3-O4 0°; O2-C3-C5-C6 178°; C3-C5-C6-O7 -108°; C5-C6-C8-C9 179°; C8-C9-O10-H20 0°; hydrogen bond O10-H···O7 1.67 Å | 1.6 |